**Bonds broken and formed, computed (gas phase, 298.15 K, bond dissociation enthalpies in kJ/mol, ±2 kJ/mol)**

N#CC1CC(c2ccccc2)CO1 + Br → Brc1ccccc1 + N#CC1CCCO1
Broken: C-C in N#CC1CC(c2ccccc2)CO1 422.9, Br-H in Br 364.7
Formed: C-Br in Brc1ccccc1 343.3, C-H in N#CC1CCCO1 411.3
ΔH = 787.6 - 754.6 = 33.0 kJ/mol

N#CC1COC(Br)C1 + C → CC1COC(Br)C1 + C#N
Broken: C-C in N#CC1COC(Br)C1 488.3, C-H in C 438.0
Formed: C-C in CC1COC(Br)C1 369.3, C-H in C#N 528.3
ΔH = 926.3 - 897.6 = 28.7 kJ/mol